One bond to hydrogen stretched or pressed: computed positions (Å) and forces (meV/Å, ±9); atoms in the order of the SMILES, hydrogens last

molecule                            bond    relaxed length (Å)  length (Å)  force on H, away from its neighbour (meV/Å)  energy above the relaxed shape (meV)
C#C[C@H]1C=C[C@@H]([C@@H]2CO2)C=C1  C1–H12  1.061               1.380       -5510                                        1169

# C#C[C@H]1C=C[C@@H]([C@@H]2CO2)C=C1

{"atoms": ["C", "C", "C", "C", "C", "C", "C", "C", "O", "C", "C", "H", "H", "H", "H", "H", "H", "H", "H", "H", "H"],
 "positions": [[-0.533, -0.088, 3.91], [-0.944, 0.167, 2.805], [-1.426, 0.471, 1.451], [-0.529, 1.484, 0.788], [0.079, 1.275, -0.376], [-0.029, 0.004, -1.164], [1.341, -0.611, -1.339], [2.174, -0.296, -2.497], [1.474, -1.543, -2.412], [-0.954, -0.988, -0.525], [-1.564, -0.791, 0.642], [-0.062, -0.381, 5.174], [-2.421, 0.919, 1.566], [-0.392, 2.42, 1.315], [0.71, 2.052, -0.791], [-0.391, 0.23, -2.173], [1.828, -0.922, -0.421], [3.25, -0.374, -2.423], [1.793, 0.387, -3.247], [-1.095, -1.922, -1.053], [-2.2, -1.56, 1.06]],
 "forces": [[1903.0, -1185.0, 5109.0], [-11.0, 6.0, -32.0], [-1.0, 24.0, -19.0], [-27.0, 10.0, 45.0], [24.0, 15.0, -32.0], [-33.0, -18.0, 2.0], [20.0, 3.0, -27.0], [-13.0, -8.0, -6.0], [-3.0, 6.0, -6.0], [28.0, 10.0, -13.0], [-20.0, 1.0, 3.0], [-1883.0, 1171.0, -5044.0], [9.0, -6.0, -7.0], [-4.0, -15.0, -8.0], [-1.0, -2.0, 0.0], [6.0, 3.0, 3.0], [5.0, 0.0, 22.0], [-1.0, 4.0, 0.0], [4.0, -10.0, 13.0], [-1.0, -5.0, -6.0], [-2.0, -4.0, 4.0]]}